# Calculated conformers of CCOCN(C)c1nnnn1C(F)F (gas phase, atoms numbered as in the SMILES, hydrogens last, machine-learned potential, ±0.4 kJ/mol)

{"conformer": "1", "shape": "C1-C2-O3-C4 -74°; C2-O3-C4-N5 -72°; O3-C4-N5-C6 -61°; C4-N5-C7-N8 -3°; N10-N11-C12-F13 -117°", "relative_energy_kj_per_mol": 0.00}
{"conformer": "2", "shape": "C1-C2-O3-C4 -176°; C2-O3-C4-N5 -71°; O3-C4-N5-C6 -63°; C4-N5-C7-N8 -4°; N10-N11-C12-F13 -122°", "relative_energy_kj_per_mol": 1.03}
{"conformer": "3", "shape": "C1-C2-O3-C4 -170°; C2-O3-C4-N5 -63°; O3-C4-N5-C6 96°; C4-N5-C7-N8 143°; N10-N11-C12-F13 127°", "relative_energy_kj_per_mol": 3.16}
{"conformer": "4", "shape": "C1-C2-O3-C4 -71°; C2-O3-C4-N5 -168°; O3-C4-N5-C6 70°; C4-N5-C7-N8 144°; N10-N11-C12-F13 129°", "relative_energy_kj_per_mol": 5.59}
{"conformer": "5", "shape": "C1-C2-O3-C4 180°; C2-O3-C4-N5 171°; O3-C4-N5-C6 167°; C4-N5-C7-N8 -103°; N10-N11-C12-F13 -54°", "relative_energy_kj_per_mol": 9.86}